## Conformers (computed, isolated molecules, atoms numbered as in the SMILES, hydrogens last, machine-learned potential, ±0.4 kJ/mol)

### COC(=O)C/N=C/CO

conformer: shape | ΔE (kJ/mol)
- 1: C1-O2-C3-O4 1°; O2-C3-C5-N6 -151°; C3-C5-N6-C7 -82°; N6-C7-C8-O9 1°; C7-C8-O9-H18 -3°; hydrogen bond O9-H···N6 2.04 Å | 0.00
- 2: C1-O2-C3-O4 1°; O2-C3-C5-N6 -150°; C3-C5-N6-C7 -104°; N6-C7-C8-O9 1°; C7-C8-O9-H18 -5°; hydrogen bond O9-H···N6 2.05 Å | 0.19
- 3: C1-O2-C3-O4 2°; O2-C3-C5-N6 46°; C3-C5-N6-C7 -115°; N6-C7-C8-O9 1°; C7-C8-O9-H18 -2°; hydrogen bond O9-H···N6 2.04 Å | 1.91
- 4: C1-O2-C3-O4 1°; O2-C3-C5-N6 31°; C3-C5-N6-C7 -116°; N6-C7-C8-O9 0°; C7-C8-O9-H18 -1°; hydrogen bond O9-H···N6 2.04 Å | 1.99
- 5: C1-O2-C3-O4 -1°; O2-C3-C5-N6 152°; C3-C5-N6-C7 98°; N6-C7-C8-O9 116°; C7-C8-O9-H18 -58° | 11.10

### COC(=O)C/N=C\CO

- 1: C1-O2-C3-O4 1°; O2-C3-C5-N6 -150°; C3-C5-N6-C7 -76°; N6-C7-C8-O9 109°; C7-C8-O9-H18 -64°; hydrogen bond O9-H···O4 2.03 Å | 0.00
- 2: C1-O2-C3-O4 1°; O2-C3-C5-N6 -120°; C3-C5-N6-C7 -86°; N6-C7-C8-O9 9°; C7-C8-O9-H18 57°; hydrogen bond O9-H···O4 1.88 Å | 1.53
- 3: C1-O2-C3-O4 1°; O2-C3-C5-N6 -153°; C3-C5-N6-C7 -73°; N6-C7-C8-O9 -144°; C7-C8-O9-H18 -166° | 10.94
- 4: C1-O2-C3-O4 2°; O2-C3-C5-N6 60°; C3-C5-N6-C7 -106°; N6-C7-C8-O9 84°; C7-C8-O9-H18 -48° | 12.13

### COC(=O)C/N=C/C[N+](=O)[O-]

- 1: C1-O2-C3-O4 1°; O2-C3-C5-N6 -153°; C3-C5-N6-C7 -88°; N6-C7-C8-N9 129°; C7-C8-N9-O10 -129° | 0.00
- 2: C1-O2-C3-O4 -2°; O2-C3-C5-N6 154°; C3-C5-N6-C7 103°; N6-C7-C8-N9 132°; C7-C8-N9-O10 -133° | 2.98
- 3: C1-O2-C3-O4 1°; O2-C3-C5-N6 -148°; C3-C5-N6-C7 -101°; N6-C7-C8-N9 -135°; C7-C8-N9-O10 -49° | 3.05
- 4: C1-O2-C3-O4 -1°; O2-C3-C5-N6 -45°; C3-C5-N6-C7 110°; N6-C7-C8-N9 -133°; C7-C8-N9-O10 -50° | 3.54
- 5: C1-O2-C3-O4 1°; O2-C3-C5-N6 46°; C3-C5-N6-C7 -113°; N6-C7-C8-N9 -126°; C7-C8-N9-O10 133° | 3.69

### COC(=O)C/N=C\C[N+](=O)[O-]

- 1: C1-O2-C3-O4 -2°; O2-C3-C5-N6 148°; C3-C5-N6-C7 72°; N6-C7-C8-N9 136°; C7-C8-N9-O10 65° | 0.00
- 2: C1-O2-C3-O4 1°; O2-C3-C5-N6 -148°; C3-C5-N6-C7 -73°; N6-C7-C8-N9 -138°; C7-C8-N9-O10 -151° | 3.05
- 3: C1-O2-C3-O4 -1°; O2-C3-C5-N6 152°; C3-C5-N6-C7 77°; N6-C7-C8-N9 -145°; C7-C8-N9-O10 137° | 7.85
- 4: C1-O2-C3-O4 1°; O2-C3-C5-N6 46°; C3-C5-N6-C7 -85°; N6-C7-C8-N9 -140°; C7-C8-N9-O10 -66° | 9.02

### COC(=O)C/N=C\Cc1ccccc1

- 1: C1-O2-C3-O4 1°; O2-C3-C5-N6 -155°; C3-C5-N6-C7 -82°; N6-C7-C8-C9 142°; C7-C8-C9-C10 109° | 0.00
- 2: C1-O2-C3-O4 -1°; O2-C3-C5-N6 154°; C3-C5-N6-C7 76°; N6-C7-C8-C9 130°; C7-C8-C9-C10 -62° | 2.17
- 3: C1-O2-C3-O4 1°; O2-C3-C5-N6 -150°; C3-C5-N6-C7 -84°; N6-C7-C8-C9 -87°; C7-C8-C9-C10 121° | 6.42

### COC/C=N\CC(F)(F)F

- 1: C1-O2-C3-C4 -67°; O2-C3-C4-N5 -44°; C4-N5-C6-C7 -158°; N5-C6-C7-F8 179° | 0.00
- 2: C1-O2-C3-C4 180°; O2-C3-C4-N5 -55°; C4-N5-C6-C7 -153°; N5-C6-C7-F8 61° | 0.41
- 3: C1-O2-C3-C4 -76°; O2-C3-C4-N5 168°; C4-N5-C6-C7 -106°; N5-C6-C7-F8 62° | 1.02
- 4: C1-O2-C3-C4 73°; O2-C3-C4-N5 -147°; C4-N5-C6-C7 -91°; N5-C6-C7-F8 -178° | 1.35
- 5: C1-O2-C3-C4 68°; O2-C3-C4-N5 53°; C4-N5-C6-C7 -126°; N5-C6-C7-F8 -180° | 2.10